# Computed reaction enthalpies from bond strengths (gas phase, 298.15 K, bond dissociation enthalpies in kcal/mol, ±0.6 kcal/mol)

O=Cc1cccc(C(=O)OCC(=O)O)c1 + BrBr (bromine) -> O=CBr + O=C(O)COC(=O)c1cccc(Br)c1
Broken: C-C in O=Cc1cccc(C(=O)OCC(=O)O)c1 99.0, Br-Br in BrBr (bromine) 46.0
Formed: C-Br in O=CBr 67.7, C-Br in O=C(O)COC(=O)c1cccc(Br)c1 81.9
ΔH = 145.0 - 149.6 = -4.6 kcal/mol